# Computed geometry (isolated molecules, Å, at the energy minimum)

## O=C(O[C@@H]1CC[C@@H](NO)CC1)c1cc2nn[nH]c2cn1, C12H15N5O3

35
O=C(O[C@@H]1CC[C@@H](NO)CC1)c1cc2nn[nH]c2cn1
C -3.225 -0.574 -4.082
N -4.137 -0.759 -5.069
C 2.232 0.090 0.297
N 3.488 0.036 3.857
C 1.183 0.065 3.034
C -1.892 0.280 -1.919
C -1.132 0.741 -0.712
C 3.128 0.384 1.496
C 0.282 -0.233 1.840
H 0.713 1.558 0.734
C 2.621 -0.332 2.741
H 0.269 -1.307 1.636
O -1.548 1.609 0.020
H -1.522 -1.921 -4.322
N -1.344 -0.704 -2.674
H 2.258 -0.976 0.061
H 0.827 -0.467 3.916
H -4.139 -1.396 -5.844
C -1.987 -1.135 -3.741
N -5.186 0.080 -4.907
H 1.163 1.134 3.264
O 3.233 -0.890 4.930
H 2.578 0.627 -0.585
C 0.800 0.478 0.603
H -0.741 0.081 2.043
H -3.478 1.671 -1.528
H 4.442 -0.185 3.590
C -3.105 0.893 -2.175
C -3.786 0.437 -3.304
H 4.153 0.079 1.275
N -4.994 0.803 -3.858
O 0.022 0.100 -0.553
H 2.662 -1.417 2.574
H 3.015 -0.310 5.662
H 3.146 1.459 1.696

Rotational constants (GHz): 1.456, 0.110, 0.107

## O=C(OC1CCC1)C1CCCCCCC1, C13H22O2

37
O=C(OC1CCC1)C1CCCCCCC1
C -0.535 -0.186 -0.214
H 2.295 1.731 -3.546
H 2.847 3.252 -0.209
C 1.384 2.547 -1.771
C 2.004 2.706 -3.157
C 0.481 -1.072 0.530
H -1.796 0.456 1.410
H -3.800 -1.012 0.231
H -3.295 -2.907 1.797
H -0.591 -2.811 -0.168
H -1.061 -1.077 2.777
C 3.200 3.402 -2.462
H 1.424 -0.988 -0.016
C 0.112 1.169 -0.372
H -3.486 -1.326 2.518
H 3.252 1.733 -1.048
H 0.995 -3.157 0.447
O 0.145 2.021 0.481
H 3.060 4.479 -2.409
C 2.775 2.708 -1.146
H 0.665 -0.650 1.520
H -2.444 -1.982 -0.248
H -2.439 0.745 -0.179
H 0.726 3.371 -1.500
C 0.103 -2.556 0.633
H -0.667 -0.604 -1.214
C -1.498 -2.067 2.625
H 1.442 3.251 -3.911
H 0.377 -3.066 2.690
C -2.775 -1.267 0.505
H -1.713 -2.447 3.626
C -0.460 -2.986 1.991
C -1.915 0.003 0.425
O 0.694 1.312 -1.579
C -2.824 -1.924 1.887
H -0.876 -3.993 1.899
H 4.193 3.190 -2.846

Rotational constants (GHz): 1.517, 0.257, 0.244

## O=C(OC1CCC1)[C@H]1CCCN[C@H]1NO, C10H18N2O3

33
O=C(OC1CCC1)[C@H]1CCCN[C@H]1NO
N -1.778 -1.214 -2.143
H 1.417 1.334 2.649
O 1.024 1.517 0.124
H 3.376 -0.124 3.947
C -1.097 0.479 -0.391
H 3.273 0.197 1.447
C -2.491 1.160 -2.365
O 0.070 0.152 1.628
C 1.250 0.281 2.427
H -2.821 -0.460 -3.765
H -1.150 0.077 -3.645
H -1.948 0.349 0.282
H -3.435 0.978 -1.839
H -1.742 2.478 -0.818
H 3.144 -1.843 3.590
H -2.649 -1.545 -1.750
C -0.863 -0.905 -1.054
C 2.527 -0.415 1.944
H -2.675 1.950 -3.094
H -0.517 1.878 -1.921
C 2.759 -0.843 3.412
H -1.026 -1.667 -0.289
H 0.677 -1.511 3.478
C -2.055 -0.115 -3.072
H 2.269 -1.265 1.313
O 0.954 -0.079 -2.350
N 0.545 -1.070 -1.392
C -1.417 1.600 -1.379
H 1.453 0.534 -1.798
H 0.940 -0.166 4.614
C 0.110 0.799 0.456
C 1.251 -0.606 3.670
H 0.624 -1.935 -1.915

Rotational constants (GHz): 1.371, 0.335, 0.322